**Calculated bonds broken and formed (gas phase, 298.15 K, bond dissociation enthalpies in kJ/mol, machine-learned potential, ±2 kJ/mol)**

C#CC(C)(C)CC(N)=O + O → CO + C#CC(C)CC(N)=O: ΔH 71.2 kJ/mol
  broken: C-C in C#CC(C)(C)CC(N)=O 321.1, O-H in O 496.4
  formed: C-O in CO 384.1, C-H in C#CC(C)CC(N)=O 362.2

C=Cc1coc(C(C)=O)n1 + F → CF + C=Cc1coc(C=O)n1: ΔH 92.1 kJ/mol
  broken: C-C in C=Cc1coc(C(C)=O)n1 373.3, F-H in F 570.3
  formed: C-F in CF 461.5, C-H in C=Cc1coc(C=O)n1 390.0

COc1ccc(-c2c[nH]c(=O)nc2N)cc1 + S → COc1ccc(S)cc1 + Nc1cc[nH]c(=O)n1: ΔH 36.6 kJ/mol
  broken: C-C in COc1ccc(-c2c[nH]c(=O)nc2N)cc1 512.4, S-H in S 380.5
  formed: C-S in COc1ccc(S)cc1 368.9, C-H in Nc1cc[nH]c(=O)n1 487.4